Enthalpies of isomers (computed, isolated molecules, 298.15 K):

C10H11NO2S (±1 kJ/mol):

| isomer | ΔH relative to the lowest isomer listed (kJ/mol) |
| --- | --- |
| C=C[C@H](N/C=C/C(=O)O)c1cccs1 | 14 |
| C=C[C@H](N/C=C\C(=O)O)c1cccs1 | 0 |

C7H11NO2 (±1.9 kJ/mol):

| isomer | ΔH relative to the lowest isomer listed (kJ/mol) |
| --- | --- |
| O=C/C(CC1CCC1)=N/O | 208 |
| C=CCC(=O)O[C@H](N)C=C | 44 |
| C=C(C)N(C(=C)C)C(=O)O | 0 |

C12H15N (±2 kJ/mol):

| isomer | ΔH relative to the lowest isomer listed (kJ/mol) |
| --- | --- |
| C=CCN/C=C/c1ccc(C)cc1 | 0 |
| C=C[C@H](C)N/C=C\c1ccccc1 | 0 |

C10H15N (±0.9 kJ/mol):

| isomer | ΔH relative to the lowest isomer listed (kJ/mol) |
| --- | --- |
| N#C[C@H]1CC[C@H]2CCC[C@H]2C1 | 3 |
| N#C[C@H]1CC[C@@H]2CCC[C@@H]2C1 | 3 |
| N#C[C@H]1CC[C@@H]2CCC[C@H]2C1 | 0 |
| N#C[C@H]1CC[C@H]2CCC[C@@H]2C1 | 0 |

C14H15Cl (±3 kJ/mol):

| isomer | ΔH relative to the lowest isomer listed (kJ/mol) |
| --- | --- |
| Clc1ccc([C@H]2C[C@@H]2/C=C\C2CC2)cc1 | 101 |
| C=CC/C=C/[C@H]1C[C@H]1c1ccc(Cl)cc1 | 78 |
| C=C(/C=C/C1CCC1)c1ccc(Cl)cc1 | 51 |
| Clc1ccc(/C=C/C=C/C2CCC2)cc1 | 41 |
| C#C[C@@H]1CC[C@H](c2ccc(Cl)cc2)CC1 | 20 |
| Clc1ccc(C2=CCC[C@H]2C2CC2)cc1 | 0 |

C11H9F3N6O4 (±4 kJ/mol):

| isomer | ΔH relative to the lowest isomer listed (kJ/mol) |
| --- | --- |
| COC(=O)c1ncc(CN(C(C)=O)c2nnon2)nc1C(F)(F)F | 120 |
| O=C(Nc1cnccn1)N[C@]1(OC(F)(F)F)CCOc2onnc21 | 0 |